Effects of one substituent (computed, gas phase, 298.15 K, ±2 kJ/mol)

Bond dissociation enthalpy

| substituent | molecule | product | bond dissociation enthalpy (kJ/mol) |
| --- | --- | --- | --- |
| difluoromethyl | O=C(O)CC(=O)C(F)F | O=[C]O + [CH2]C(=O)C(F)F | 349 |
| fluoromethyl | O=C(O)CC(=O)CF | O=[C]O + [CH2]C(=O)CF | 353 |
| hydroxymethyl | O=C(O)CC(=O)CO | O=[C]O + [CH2]C(=O)CO | 353 |
| cyanomethyl | N#CCC(=O)CC(=O)O | [CH2]C(=O)CC#N + O=[C]O | 356 |
| isopropenyl | C=C(C)C(=O)CC(=O)O | [CH2]C(=O)C(=C)C + O=[C]O | 358 |

Deprotonation enthalpy

| substituent | molecule | product | deprotonation enthalpy (kJ/mol) |
| --- | --- | --- | --- |
| phenyl | O=C(NCc1ccccc1)NCC(F)(F)F | O=C([N-]Cc1ccccc1)NCC(F)(F)F | 1458 |
| fluoro | O=C(NCF)NCC(F)(F)F | O=C([N-]CF)NCC(F)(F)F | 1447 |
| acetoxy | CC(=O)OCNC(=O)NCC(F)(F)F | CC(=O)OC[N-]C(=O)NCC(F)(F)F | 1449 |
| H | CNC(=O)NCC(F)(F)F | C[N-]C(=O)NCC(F)(F)F | 1479 |
| vinyl | C=CCNC(=O)NCC(F)(F)F | C=CC[N-]C(=O)NCC(F)(F)F | 1464 |

Hydration of the carbonyl group with O

| substituent | molecule | product | reaction enthalpy (kJ/mol) |
| --- | --- | --- | --- |
| H | NC(=O)CCC=O | NC(=O)CCC(O)O | -38 |
| cyclopropyl | NC(=O)CCC(=O)C1CC1 | NC(=O)CCC(O)(O)C1CC1 | -14 |
| silyl | NC(=O)CCC(=O)[SiH3] | NC(=O)CCC(O)(O)[SiH3] | -32 |
| methyl | CC(=O)CCC(N)=O | CC(O)(O)CCC(N)=O | -28 |
| aminomethyl | NCC(=O)CCC(N)=O | NCC(O)(O)CCC(N)=O | -29 |